# Computed geometry and vibrations (isolated molecules, Å, at the energy minimum)

## C[Si](C)(C)/C=C/C=C\C=C/C1CCC1, C13H22Si

Vibrational wavenumbers, cm⁻¹: 17, 25, 35, 45, 87, 94, 143, 147, 153, 171, 172, 175, 189, 202, 213, 222, 274, 296, 346, 387, 394, 502, 526, 612, 633, 676, 685, 701, 703, 732, 758, 768, 788, 792, 799, 813, 853, 865, 865, 890, 912, 938, 947, 970, 974, 1003, 1008, 1022, 1037, 1106, 1115, 1177, 1204, 1224, 1245, 1254, 1257, 1270, 1275, 1282, 1286, 1287, 1294, 1295, 1333, 1352, 1407, 1458, 1460, 1462, 1470, 1470, 1474, 1479, 1482, 1492, 1516, 1595, 1650, 1680, 3026, 3026, 3027, 3055, 3058, 3068, 3083, 3090, 3107, 3108, 3110, 3112, 3114, 3114, 3116, 3120, 3129, 3135, 3147, 3156, 3177, 3185
Zero-point energy: 8.504 eV
Entropy at 298.15 K (vibrations below 60 cm^-1 counted as 60): 574.9 J/(mol K)
Rotational constants (GHz): 1.897, 0.149, 0.148

36
C[Si](C)(C)/C=C/C=C\C=C/C1CCC1 C13H22Si
H -1.9025 -5.7807 -1.6103
H 0.8764 3.6253 3.9838
H 0.1714 -1.2748 -0.2608
C -1.1613 -1.8608 -1.7747
Si -0.6612 -3.6497 -1.8697
H -1.8200 0.7156 -1.5601
H -0.9412 2.3803 -0.1481
H -0.7835 -3.7760 -4.3425
H 1.8764 5.1294 0.7426
H 0.3335 -3.7869 0.4018
H 1.5444 5.9969 3.5420
H 0.8645 -3.4443 -3.8138
C 1.0413 2.1485 1.7155
H 0.2353 6.1440 2.3560
C -0.6160 -0.9569 -0.9355
H 0.2112 -5.0805 -3.6982
C 0.6787 -3.9879 -0.6132
H -2.5317 -4.5498 -0.5118
C -2.1515 -4.7222 -1.5191
H -2.9592 -4.5093 -2.2210
C -1.0258 0.4334 -0.8780
C 0.5451 1.1987 0.9008
H 1.5641 -3.3778 -0.7972
H -0.1892 3.8044 1.1299
H 0.9786 0.2096 0.9726
H 1.8435 1.8607 2.3892
H 0.9833 -5.0348 -0.6581
H 2.6654 4.2914 2.0940
C 0.2887 4.1366 3.2208
H -0.7558 4.1503 3.5240
H -1.9490 -1.4957 -2.4339
C 1.7150 4.6675 1.7140
C 0.9584 5.4612 2.7995
C -0.0327 -4.0223 -3.5902
C -0.5180 1.3878 -0.0663
C 0.6233 3.5690 1.8159

## C[Si](C)(C)/C=C/C=C\C=C\C1CCC1, C13H22Si

Vibrational wavenumbers, cm⁻¹: 18, 33, 35, 61, 93, 107, 138, 149, 153, 171, 176, 178, 187, 194, 204, 233, 273, 281, 342, 365, 402, 442, 491, 607, 633, 662, 676, 701, 702, 738, 754, 776, 789, 790, 807, 848, 862, 864, 869, 890, 913, 939, 950, 965, 992, 1002, 1024, 1024, 1038, 1103, 1151, 1185, 1204, 1221, 1243, 1256, 1257, 1265, 1277, 1283, 1286, 1286, 1294, 1295, 1320, 1352, 1373, 1444, 1458, 1461, 1462, 1470, 1471, 1479, 1482, 1491, 1517, 1601, 1655, 1689, 3026, 3026, 3026, 3052, 3054, 3060, 3069, 3090, 3107, 3108, 3109, 3112, 3114, 3114, 3115, 3118, 3119, 3134, 3142, 3150, 3162, 3169
Zero-point energy: 8.496 eV
Entropy at 298.15 K (vibrations below 60 cm^-1 counted as 60): 576.2 J/(mol K)
Rotational constants (GHz): 1.302, 0.161, 0.154

36
C[Si](C)(C)/C=C/C=C\C=C\C1CCC1 C13H22Si
C 0.5587 -0.5804 -1.6544
H -0.9046 1.9956 4.0512
H 4.6285 -0.6922 -2.3008
H -3.1826 -1.5325 1.4742
C -0.9331 1.4009 3.1367
H -1.0296 2.0896 2.2962
H 2.7341 0.8791 -1.9196
H 0.0253 0.8877 3.0466
H -2.1575 -0.4124 5.5934
C 1.4099 -0.5910 -2.6931
H 4.8721 0.6125 -4.9358
H 3.8147 -1.3197 -3.7482
C -1.5136 -1.4803 -0.5836
H 4.8687 1.5421 -3.4266
H -4.1150 1.8189 2.5579
H -4.8169 0.4266 3.3792
C 3.9789 -0.4336 -3.1340
H -2.9494 -1.6999 4.6870
C -2.3876 -0.8019 1.6240
C 2.8296 1.1044 -4.0842
C 2.6252 0.2499 -2.8051
H 2.3696 0.6146 -4.9431
H 0.7610 0.0897 -0.8269
H -2.3420 -2.1737 -0.6742
H -0.6712 0.0238 0.7395
Si -2.3552 0.1911 3.1960
H 2.5098 2.1436 -4.0523
H 1.2102 -1.2628 -3.5254
C -1.4796 -0.6918 0.6334
C -2.1455 -0.9632 4.6515
C -3.9701 1.1146 3.3777
H -1.2009 -1.5044 4.5884
H -0.7693 -2.0806 -2.4427
C 4.3377 0.7881 -4.0055
C -0.6148 -1.4276 -1.5908
H -3.9955 1.6751 4.3137